Tautomeric equilibria (computed, isolated molecules, 298.15 K, ±1.5 kJ/mol):

| tautomer A | tautomer B | ΔH (A to B) (kJ/mol) | ΔG (A to B) (kJ/mol) |
| --- | --- | --- | --- |
| N#CCC(=S)c1ccc(F)cc1 | N#CC=C(S)c1ccc(F)cc1 | -7 | -9 |
| CC(C)CC(O)=C=O | CC(C)C=C(O)C=O | -85 | -81 |
| CC(C)CC(O)=C=O | CC(C)CC(=O)C=O | -84 | -82 |